## Computed vibrations (gas phase, harmonic)

### COCC[C@H](O)CCO, C6H14O3

Harmonic vibrations (cm^-1): 48, 62, 98, 161, 193, 201, 241, 284, 309, 358, 407, 448, 506, 509, 631, 647, 813, 837, 895, 943, 963, 997, 1024, 1074, 1106, 1128, 1154, 1166, 1190, 1220, 1228, 1237, 1272, 1287, 1336, 1353, 1390, 1396, 1410, 1435, 1452, 1470, 1476, 1479, 1486, 1501, 1514, 1523, 1534, 2983, 2994, 3007, 3022, 3029, 3039, 3051, 3067, 3081, 3088, 3097, 3151, 3729, 3747
Zero-point energy: 5.609 eV
Entropy at 298.15 K (vibrations below 60 cm^-1 counted as 60): 421.1 J/(mol K)
Rotational constants (GHz): 2.533, 0.887, 0.804

### O=C(Nc1nnsn1)c1nnccc1CCc1ccccc1, C14H12N6OS

Harmonic vibrations (cm^-1): 26, 30, 44, 56, 68, 85, 92, 97, 114, 157, 195, 237, 285, 309, 340, 352, 355, 400, 410, 416, 464, 497, 543, 547, 567, 607, 623, 628, 634, 699, 710, 721, 733, 752, 762, 777, 812, 819, 850, 860, 868, 872, 912, 924, 954, 966, 988, 997, 1006, 1018, 1019, 1049, 1051, 1071, 1098, 1127, 1135, 1171, 1179, 1190, 1200, 1202, 1222, 1234, 1256, 1297, 1326, 1337, 1351, 1369, 1373, 1390, 1474, 1487, 1492, 1500, 1532, 1547, 1577, 1597, 1620, 1630, 1652, 1776, 3039, 3061, 3090, 3155, 3165, 3173, 3183, 3185, 3194, 3203, 3205, 3581
Zero-point energy: 6.877 eV
Entropy at 298.15 K (vibrations below 60 cm^-1 counted as 60): 580.3 J/(mol K)
Rotational constants (GHz): 0.480, 0.209, 0.184

### COc1ccc2nc(S(C)(=O)=O)[nH]c2c1, C9H10N2O3S

Harmonic vibrations (cm^-1): 30, 64, 94, 105, 161, 195, 211, 234, 258, 270, 299, 312, 356, 395, 440, 446, 479, 516, 536, 543, 570, 636, 638, 694, 764, 771, 791, 822, 833, 849, 962, 971, 973, 981, 1002, 1072, 1132, 1150, 1183, 1190, 1210, 1242, 1250, 1297, 1343, 1354, 1381, 1384, 1430, 1454, 1462, 1476, 1481, 1506, 1516, 1528, 1550, 1628, 1676, 3020, 3063, 3088, 3162, 3171, 3183, 3204, 3219, 3226, 3650
Zero-point energy: 5.150 eV
Entropy at 298.15 K (vibrations below 60 cm^-1 counted as 60): 481.9 J/(mol K)
Rotational constants (GHz): 1.626, 0.258, 0.234